Calculated positions (Å), a molecule relaxed and distorted. Atoms in the order of the SMILES, hydrogens last

**COc1ccc(CC(=O)/C=C\NC(C)=O)cc1**

0.37 eV higher:
Positions:
C1 1.82 -0.23 5.08
O2 2.20 -1.13 4.07
C3 1.36 -1.28 3.04
C4 1.74 -2.21 2.04
C5 0.96 -2.41 0.93
C6 -0.22 -1.71 0.75
C7 -1.10 -1.95 -0.45
C8 -1.13 -0.69 -1.33
O9 -2.14 -0.01 -1.41
C10 0.13 -0.38 -1.98
C11 0.29 0.72 -2.76
N12 -0.69 1.61 -3.02
C13 -0.52 2.73 -3.86
C14 -1.73 3.56 -4.02
O15 0.56 2.95 -4.36
C16 -0.62 -0.79 1.76
C17 0.14 -0.56 2.86
H18 2.53 -0.29 5.82
H19 1.72 0.78 4.73
H20 0.87 -0.54 5.52
H21 2.67 -2.73 2.18
H22 1.26 -3.16 0.22
H23 -2.18 -2.15 -0.13
H24 -0.76 -2.74 -1.06
H25 1.00 -1.02 -1.84
H26 1.23 0.93 -3.26
H27 -1.59 1.44 -2.55
H28 -1.46 4.50 -4.51
H29 -2.19 3.79 -3.03
H30 -2.50 3.04 -4.62
H31 -1.56 -0.27 1.62
H32 -0.16 0.11 3.62

Relaxed:
Positions:
C1 1.80 -0.22 5.09
O2 2.20 -1.12 4.07
C3 1.35 -1.27 3.02
C4 1.75 -2.19 2.05
C5 0.95 -2.42 0.94
C6 -0.26 -1.73 0.77
C7 -1.12 -1.94 -0.45
C8 -1.11 -0.70 -1.32
O9 -2.12 -0.01 -1.42
C10 0.15 -0.37 -1.98
C11 0.30 0.72 -2.77
N12 -0.70 1.62 -3.02
C13 -0.51 2.72 -3.84
C14 -1.74 3.57 -4.01
O15 0.56 2.95 -4.36
C16 -0.63 -0.81 1.74
C17 0.16 -0.57 2.86
H18 2.58 -0.25 5.84
H19 1.72 0.80 4.70
H20 0.85 -0.52 5.53
H21 2.68 -2.73 2.19
H22 1.26 -3.14 0.20
H23 -2.15 -2.14 -0.17
H24 -0.74 -2.79 -1.03
H25 1.00 -1.02 -1.83
H26 1.24 0.95 -3.26
H27 -1.59 1.42 -2.58
H28 -1.46 4.49 -4.51
H29 -2.20 3.78 -3.05
H30 -2.46 3.03 -4.62
H31 -1.56 -0.26 1.62
H32 -0.17 0.15 3.60